A distorted molecule: calculated positions (Å) and forces (kcal/mol/Å, ±0.2); atoms in the order of the SMILES, hydrogens last

Cc1ccc(COC(=O)/C=C\B(O)O)cc1

Energy above the relaxed shape: 13.1 kcal/mol

atom x y z Fx Fy Fz
C1 -2.801 -1.343 -3.514 -41.3 17.3 18.7
C2 -1.564 -0.837 -2.823 4.1 -9.2 -12.5
C3 -0.438 -1.665 -2.732 -19.7 -18.4 -9.3
C4 0.690 -1.236 -2.080 20.2 10.4 2.8
C5 0.721 0.082 -1.559 58.0 -64.0 10.1
C6 1.986 0.511 -0.833 -5.9 5.4 -32.0
O7 2.155 -0.072 0.434 0.5 -16.4 26.4
C8 1.462 0.474 1.448 -9.8 6.8 -21.7
O9 0.771 1.465 1.245 7.4 -13.0 19.6
C10 1.662 -0.319 2.684 1.6 2.8 16.6
C11 1.138 -0.042 3.904 -1.0 -1.5 -30.1
B12 0.108 1.040 4.342 -14.5 37.5 9.3
O13 -0.435 2.058 3.604 15.2 -20.9 -5.8
O14 -0.220 1.011 5.668 35.3 -46.8 -10.6
C15 -0.376 0.844 -1.674 25.6 102.7 52.5
C16 -1.488 0.438 -2.280 -77.3 -18.3 -39.4
H17 -3.467 -1.857 -2.746 17.0 11.5 -23.4
H18 -2.616 -2.028 -4.326 6.8 -7.1 -1.4
H19 -3.424 -0.506 -3.955 17.4 -18.1 14.1
H20 -0.516 -2.668 -3.178 6.1 12.0 6.8
H21 1.579 -1.882 -2.021 -11.1 8.7 1.4
H22 2.883 0.227 -1.382 -4.0 -4.4 -1.4
H23 1.995 1.574 -0.750 -0.5 19.9 4.4
H24 2.327 -1.178 2.567 -4.6 8.4 -2.1
H25 1.402 -0.712 4.694 5.9 -9.8 7.5
H26 -0.066 2.002 2.700 -6.4 4.1 1.4
H27 -0.840 1.642 5.928 -32.4 36.1 9.5
H28 -0.301 1.879 -1.201 -7.9 -32.7 -17.6
H29 -2.385 1.066 -2.400 15.5 -2.9 6.3